# Weakest bonds, computed (gas phase, 298.15 K, from a machine-learned potential, ±0.5 kcal/mol)

molecule: weakest bond; bond dissociation enthalpy (kcal/mol)
CC1CN([N+](=O)[O-])CCO1: N-N; 47.8
O=C1CC(S)CCN1[N+](=O)[O-]: N-N; 44.5